Computed bond strengths of CS(=O)(=O)c1cccc(C(=O)CO)c1 (isolated molecules, 298.15 K, machine-learned potential, ±0.6 kcal/mol)

{"bond": "C-S", "radicals_formed": "methyl radical ([CH3]) + O=C(CO)c1cccc([S](=O)=O)c1", "bond_dissociation_enthalpy_kcal_per_mol": 72.2}
{"bond": "C-H", "radicals_formed": "CS(=O)(=O)c1cccc(C(=O)[CH]O)c1 + hydrogen atom ([H])", "bond_dissociation_enthalpy_kcal_per_mol": 79.9}
{"bond": "C-S", "radicals_formed": "C[S](=O)=O + O=C(CO)c1c[c]ccc1", "bond_dissociation_enthalpy_kcal_per_mol": 82.1}
{"bond": "C-C", "radicals_formed": "CS(=O)(=O)c1cccc([C]=O)c1 + [CH2]O", "bond_dissociation_enthalpy_kcal_per_mol": 83.5}
{"bond": "C-O", "radicals_formed": "[CH2]C(=O)c1cccc(S(C)(=O)=O)c1 + hydroxyl radical ([OH])", "bond_dissociation_enthalpy_kcal_per_mol": 89.6}
{"bond": "C-C", "radicals_formed": "CS(=O)(=O)c1c[c]ccc1 + O=[C]CO", "bond_dissociation_enthalpy_kcal_per_mol": 100.3}
{"bond": "C-H", "radicals_formed": "[CH2]S(=O)(=O)c1cccc(C(=O)CO)c1 + hydrogen atom ([H])", "bond_dissociation_enthalpy_kcal_per_mol": 104.4}
{"bond": "O-H", "radicals_formed": "CS(=O)(=O)c1cccc(C(=O)C[O])c1 + hydrogen atom ([H])", "bond_dissociation_enthalpy_kcal_per_mol": 109.0}
{"bond": "C-H", "radicals_formed": "CS(=O)(=O)c1cc[c]c(C(=O)CO)c1 + hydrogen atom ([H])", "bond_dissociation_enthalpy_kcal_per_mol": 113.0}
{"bond": "C-H", "radicals_formed": "CS(=O)(=O)c1c[c]cc(C(=O)CO)c1 + hydrogen atom ([H])", "bond_dissociation_enthalpy_kcal_per_mol": 113.5}
{"bond": "C-H", "radicals_formed": "CS(=O)(=O)c1[c]c(C(=O)CO)ccc1 + hydrogen atom ([H])", "bond_dissociation_enthalpy_kcal_per_mol": 113.8}
{"bond": "C-H", "radicals_formed": "CS(=O)(=O)c1[c]ccc(C(=O)CO)c1 + hydrogen atom ([H])", "bond_dissociation_enthalpy_kcal_per_mol": 114.6}